**Geometry and vibrations, computed (isolated molecules, Å, at the energy minimum)**

C[C@H]1SC[C@H](NS(=O)(=O)c2nnn[nH]2)[C@H]1C(=O)O, C7H11N5O4S2

Harmonic vibrations (cm^-1): 20, 34, 52, 65, 85, 111, 123, 152, 167, 171, 205, 241, 250, 276, 328, 335, 343, 363, 410, 433, 489, 514, 553, 592, 613, 636, 644, 654, 689, 729, 736, 739, 755, 800, 862, 894, 934, 982, 988, 1007, 1050, 1062, 1066, 1068, 1086, 1100, 1136, 1152, 1163, 1205, 1212, 1234, 1247, 1269, 1284, 1302, 1319, 1342, 1365, 1392, 1418, 1423, 1428, 1444, 1464, 1495, 1496, 1508, 1515, 1795, 3039, 3046, 3061, 3088, 3097, 3119, 3132, 3158, 3494, 3644, 3759
Zero-point energy: 560.2 kJ/mol
Entropy at 298.15 K (vibrations below 60 cm^-1 counted as 60): 556.1 J/(mol K)
Rotational constants (GHz): 0.539, 0.237, 0.225

29
C7H11N5O4S2
C 0.178 -3.060 -0.705
C 0.711 -1.969 -1.624
S -0.621 -1.261 -2.663
C -0.626 0.366 -1.846
C 0.102 0.140 -0.531
N 0.598 1.372 0.106
S -0.347 2.655 0.357
O -0.906 3.076 -0.875
O 0.365 3.538 1.218
C -1.684 2.068 1.353
N -2.547 1.124 1.062
N -3.347 1.021 2.159
N -2.991 1.861 3.073
N -1.937 2.526 2.584
C 1.288 -0.751 -0.887
C 2.133 -1.122 0.303
O 1.961 -0.726 1.430
O 3.139 -1.943 -0.031
H -0.328 -3.823 -1.292
H -0.543 -2.661 0.008
H 0.993 -3.538 -0.159
H 1.467 -2.384 -2.287
H -1.653 0.684 -1.697
H -0.104 1.103 -2.452
H -0.559 -0.391 0.157
H 1.146 1.162 0.936
H -1.463 3.247 3.104
H 1.933 -0.200 -1.577
H 3.641 -2.114 0.777

C[C@H]1SC[C@@H](NS(=O)(=O)c2nnn[nH]2)[C@H]1C(=O)O, C7H11N5O4S2

Harmonic vibrations (cm^-1): 15, 30, 45, 63, 77, 92, 113, 161, 180, 195, 219, 243, 266, 288, 299, 346, 357, 400, 404, 447, 478, 512, 543, 575, 599, 629, 640, 641, 660, 711, 736, 739, 747, 781, 870, 905, 947, 963, 992, 1002, 1034, 1064, 1068, 1084, 1091, 1110, 1146, 1157, 1172, 1201, 1205, 1234, 1248, 1259, 1295, 1308, 1319, 1337, 1352, 1365, 1420, 1423, 1446, 1448, 1477, 1496, 1497, 1508, 1518, 1784, 3048, 3050, 3074, 3084, 3103, 3124, 3144, 3145, 3552, 3643, 3757
Zero-point energy: 560.4 kJ/mol
Entropy at 298.15 K (vibrations below 60 cm^-1 counted as 60): 555.8 J/(mol K)
Rotational constants (GHz): 0.592, 0.255, 0.213

29
C7H11N5O4S2
C -1.362 1.687 2.801
C -0.738 0.421 2.247
S -1.821 -1.019 2.569
C -1.232 -1.957 1.129
C -0.107 -1.123 0.507
N 0.084 -1.510 -0.886
S 1.516 -1.699 -1.561
O 1.333 -2.321 -2.829
O 2.414 -2.195 -0.581
C 2.087 -0.081 -1.997
N 2.162 0.987 -1.240
N 2.654 1.967 -2.046
N 2.871 1.521 -3.238
N 2.515 0.230 -3.226
C -0.424 0.359 0.747
C -1.537 0.835 -0.156
O -2.160 0.139 -0.924
O -1.738 2.156 -0.067
H -2.352 1.859 2.388
H -1.452 1.602 3.883
H -0.736 2.550 2.576
H 0.209 0.248 2.760
H -0.865 -2.935 1.427
H -2.048 -2.074 0.421
H 0.826 -1.345 1.022
H -0.680 -1.297 -1.516
H 2.572 -0.354 -4.044
H 0.448 0.979 0.529
H -2.441 2.371 -0.694

C[C@H]1SC[C@H]2[C@H](F)C[C@@H](C=O)C[C@]12NCC=O, C12H18FNO2S

Harmonic vibrations (cm^-1): 39, 72, 76, 108, 133, 141, 145, 162, 196, 218, 237, 241, 263, 284, 290, 303, 351, 367, 377, 408, 426, 456, 513, 518, 596, 622, 650, 667, 717, 724, 740, 752, 837, 856, 865, 909, 921, 939, 969, 987, 1008, 1030, 1042, 1065, 1075, 1081, 1094, 1110, 1120, 1147, 1157, 1173, 1187, 1208, 1228, 1245, 1261, 1269, 1280, 1291, 1323, 1344, 1347, 1359, 1363, 1378, 1391, 1403, 1412, 1414, 1427, 1432, 1468, 1492, 1497, 1501, 1507, 1517, 1540, 1757, 1785, 2949, 2952, 2992, 3026, 3034, 3038, 3044, 3045, 3051, 3057, 3080, 3092, 3098, 3099, 3113, 3135, 3147, 3564
Zero-point energy: 767.5 kJ/mol
Entropy at 298.15 K (vibrations below 60 cm^-1 counted as 60): 536.9 J/(mol K)
Rotational constants (GHz): 0.499, 0.423, 0.320

35
C12H18FNO2S
C 0.372 -2.301 2.022
C 1.096 -1.070 1.503
S 2.639 -1.536 0.643
C 2.669 -0.029 -0.390
C 1.504 0.825 0.100
C 1.019 1.869 -0.879
F 2.071 2.745 -1.156
C -0.121 2.668 -0.280
C -1.249 1.781 0.247
C -2.073 1.179 -0.877
O -3.054 0.501 -0.673
C -0.736 0.686 1.193
C 0.369 -0.128 0.521
N -0.167 -0.710 -0.703
C -1.179 -1.737 -0.676
C -1.774 -1.911 -2.050
O -1.301 -1.432 -3.051
H 0.931 -2.734 2.850
H -0.620 -2.039 2.391
H 0.276 -3.067 1.257
H 1.370 -0.454 2.364
H 3.618 0.486 -0.274
H 2.560 -0.303 -1.439
H 1.824 1.353 1.004
H 0.736 1.412 -1.828
H 0.290 3.260 0.540
H -0.505 3.369 -1.023
H -1.951 2.405 0.807
H -1.773 1.433 -1.907
H -1.573 0.052 1.491
H -0.339 1.144 2.102
H 0.558 -0.960 -1.361
H -0.828 -2.732 -0.376
H -1.989 -1.469 0.002
H -2.669 -2.554 -2.093

C[C@H]1SC[C@H]2[C@H](F)C[C@@H](C=O)C[C@@]12NCC=O, C12H18FNO2S

Harmonic vibrations (cm^-1): 36, 54, 74, 88, 107, 122, 149, 164, 179, 197, 227, 240, 251, 270, 299, 308, 337, 358, 391, 427, 448, 473, 509, 545, 572, 663, 692, 702, 728, 752, 756, 770, 803, 842, 868, 898, 926, 938, 954, 986, 998, 1025, 1053, 1061, 1068, 1082, 1090, 1116, 1139, 1149, 1155, 1177, 1183, 1214, 1246, 1254, 1260, 1273, 1277, 1306, 1315, 1335, 1350, 1366, 1367, 1384, 1399, 1410, 1412, 1413, 1416, 1434, 1476, 1483, 1490, 1497, 1508, 1511, 1527, 1775, 1779, 2912, 2937, 2961, 3029, 3033, 3036, 3040, 3048, 3049, 3054, 3062, 3072, 3078, 3108, 3110, 3123, 3131, 3507
Zero-point energy: 766.6 kJ/mol
Entropy at 298.15 K (vibrations below 60 cm^-1 counted as 60): 544.9 J/(mol K)
Rotational constants (GHz): 0.465, 0.364, 0.294

35
C12H18FNO2S
C -2.691 1.280 0.211
C -1.204 1.553 0.355
S -0.791 2.061 2.054
C 0.844 1.260 2.033
C 1.092 0.762 0.608
C 2.131 -0.349 0.608
F 2.599 -0.525 -0.699
C 1.610 -1.676 1.119
C 0.289 -2.047 0.468
C -0.264 -3.336 1.006
O 0.250 -3.996 1.877
C -0.754 -0.940 0.643
C -0.272 0.369 0.009
N -0.197 0.126 -1.427
C 0.437 1.104 -2.271
C -0.174 1.097 -3.643
O -1.191 0.507 -3.917
H -2.921 0.944 -0.802
H -3.026 0.527 0.921
H -3.263 2.188 0.392
H -0.937 2.380 -0.307
H 0.839 0.440 2.749
H 1.605 1.974 2.338
H 1.497 1.594 0.026
H 2.998 -0.034 1.194
H 1.479 -1.621 2.201
H 2.362 -2.442 0.938
H 0.432 -2.184 -0.609
H -1.220 -3.659 0.551
H -1.692 -1.239 0.169
H -0.967 -0.782 1.704
H -1.115 -0.082 -1.803
H 1.509 0.910 -2.372
H 0.348 2.147 -1.923
H 0.359 1.691 -4.403